## Conformers, calculated (gas phase, atoms numbered as in the SMILES, hydrogens last, ±0.4 kJ/mol)

### CC#CCOS(=O)(=O)OC

conformer	shape	relative energy (kJ/mol)
1	C3-C4-O5-S6 169°; C4-O5-S6-O7 39°; O5-S6-O9-C10 -70°	0.0
2	C3-C4-O5-S6 -180°; C4-O5-S6-O7 -76°; O5-S6-O9-C10 -72°	5.8
3	C3-C4-O5-S6 -174°; C4-O5-S6-O7 59°; O5-S6-O9-C10 -71°	5.8
4	C3-C4-O5-S6 -176°; C4-O5-S6-O7 40°; O5-S6-O9-C10 177°	6.7

### COC(=O)COS(=O)(=O)OC

conformer	shape	relative energy (kJ/mol)
1	C1-O2-C3-O4 0°; O2-C3-C5-O6 -178°; C3-C5-O6-S7 99°; C5-O6-S7-O8 38°; O6-S7-O10-C11 -74°	0.0
2	C1-O2-C3-O4 1°; O2-C3-C5-O6 -180°; C3-C5-O6-S7 100°; C5-O6-S7-O8 37°; O6-S7-O10-C11 -73°	0.0
3	C1-O2-C3-O4 0°; O2-C3-C5-O6 168°; C3-C5-O6-S7 -88°; C5-O6-S7-O8 -102°; O6-S7-O10-C11 -72°	5.6
4	C1-O2-C3-O4 -1°; O2-C3-C5-O6 170°; C3-C5-O6-S7 158°; C5-O6-S7-O8 -54°; O6-S7-O10-C11 69°	11.6
5	C1-O2-C3-O4 -4°; O2-C3-C5-O6 -21°; C3-C5-O6-S7 -84°; C5-O6-S7-O8 -92°; O6-S7-O10-C11 -71°	11.7

### dimethyl sulfate (COS(=O)(=O)OC)

conformer	shape	relative energy (kJ/mol)
1	C1-O2-S3-O4 173°; O2-S3-O6-C7 -73°	0.0
2	C1-O2-S3-O4 41°; O2-S3-O6-C7 175°	5.4
3	C1-O2-S3-O4 -67°; O2-S3-O6-C7 179°	13.0